**Calculated conformers (isolated molecules, atoms numbered as in the SMILES, hydrogens last, from a machine-learned potential, ±0.4 kJ/mol)**

**CC(=O)OOCCc1ccccc1**

conformer: shape | energy above the lowest (kJ/mol)
- 1: C1-C2-O4-O5 -179°; C2-O4-O5-C6 114°; O4-O5-C6-C7 -75°; O5-C6-C7-C8 78°; C6-C7-C8-C9 54° | 0.0
- 2: C1-C2-O4-O5 -178°; C2-O4-O5-C6 -89°; O4-O5-C6-C7 -179°; O5-C6-C7-C8 -180°; C6-C7-C8-C9 -94° | 2.1
- 3: C1-C2-O4-O5 -5°; C2-O4-O5-C6 -143°; O4-O5-C6-C7 58°; O5-C6-C7-C8 45°; C6-C7-C8-C9 63° | 2.7
- 4: C1-C2-O4-O5 174°; C2-O4-O5-C6 92°; O4-O5-C6-C7 179°; O5-C6-C7-C8 -68°; C6-C7-C8-C9 85° | 4.0
- 5: C1-C2-O4-O5 176°; C2-O4-O5-C6 128°; O4-O5-C6-C7 -78°; O5-C6-C7-C8 -76°; C6-C7-C8-C9 -103° | 4.5

**COC(=O)CN1CCNC1**

- 1: C1-O2-C3-O4 0°; O2-C3-C5-N6 -175°; C3-C5-N6-C7 65° | 0.0
- 2: C1-O2-C3-O4 0°; O2-C3-C5-N6 180°; C3-C5-N6-C7 60° | 2.8
- 3: C1-O2-C3-O4 0°; O2-C3-C5-N6 174°; C3-C5-N6-C7 -174° | 4.1
- 4: C1-O2-C3-O4 0°; O2-C3-C5-N6 -173°; C3-C5-N6-C7 -70° | 4.4
- 5: C1-O2-C3-O4 0°; O2-C3-C5-N6 97°; C3-C5-N6-C7 64° | 9.6

**CC(=O)C[C@@H](O)[C@@H](O)C=O**

- 1: C1-C2-C4-C5 169°; C2-C4-C5-O6 62°; C4-C5-O6-H17 -60°; C4-C5-C7-O8 56°; C5-C7-O8-H19 124°; hydrogen bond O6-H···O3 2.04 Å; hydrogen bond O8-H···O10 2.01 Å | 0.0
- 2: C1-C2-C4-C5 -156°; C2-C4-C5-O6 -60°; C4-C5-O6-H17 49°; C4-C5-C7-O8 50°; C5-C7-O8-H19 126°; hydrogen bond O6-H···O3 1.98 Å; hydrogen bond O8-H···O10 2.02 Å | 1.5
- 3: C1-C2-C4-C5 100°; C2-C4-C5-O6 -69°; C4-C5-O6-H17 -178°; C4-C5-C7-O8 47°; C5-C7-O8-H19 -78°; hydrogen bond O6-H···O10 2.09 Å; hydrogen bond O8-H···O3 2.03 Å | 4.6
- 4: C1-C2-C4-C5 172°; C2-C4-C5-O6 62°; C4-C5-O6-H17 -63°; C4-C5-C7-O8 178°; C5-C7-O8-H19 41°; hydrogen bond O6-H···O3 2.06 Å; hydrogen bond O8-H···O6 2.20 Å | 9.4

**C=C(N)[C@@]1(O[C@H](S)[P@](C)c2nnc(Cl)o2)CN1**

- 1: C1-C2-N3-H20 -150°; C1-C2-C4-O5 114°; C2-C4-O5-C6 -90°; C4-O5-C6-S7 -103°; O5-C6-S7-H23 60° | 0.0
- 2: C1-C2-N3-H20 18°; C1-C2-C4-O5 -23°; C2-C4-O5-C6 -61°; C4-O5-C6-S7 -65°; O5-C6-S7-H23 85° | 7.5
- 3: C1-C2-N3-H20 -17°; C1-C2-C4-O5 128°; C2-C4-O5-C6 -56°; C4-O5-C6-S7 -68°; O5-C6-S7-H23 179°; hydrogen bond N3-H···N11 2.19 Å | 9.7
- 4: C1-C2-N3-H20 -150°; C1-C2-C4-O5 131°; C2-C4-O5-C6 -79°; C4-O5-C6-S7 -101°; O5-C6-S7-H23 61° | 16.2
- 5: C1-C2-N3-H20 -15°; C1-C2-C4-O5 -100°; C2-C4-O5-C6 50°; C4-O5-C6-S7 -107°; O5-C6-S7-H23 -66° | 21.0